Reaction enthalpies from bond strengths (computed, isolated molecules, 298.15 K, bond dissociation enthalpies in kcal/mol, ±0.6 kcal/mol):

O=C(O)c1cnc(-c2ccccc2)nc1 + ammonia (N) -> Nc1ncc(C(=O)O)cn1 + benzene (c1ccccc1): ΔH -0.8 kcal/mol
  broken: C-C in O=C(O)c1cnc(-c2ccccc2)nc1 118.7, N-H in ammonia (N) 107.2
  formed: C-N in Nc1ncc(C(=O)O)cn1 114.1, C-H in benzene (c1ccccc1) 112.6